**Electron affinities of radicals, calculated (gas phase, 298.15 K, ±2 kJ/mol)**

radical	anion	electron affinity (kJ/mol)
CC[C](N)C(=O)NCC=O	CC[C-](N)C(=O)NCC=O	114.8
CCC(N)C(=O)[N]CC=O	CCC(N)C(=O)[N-]CC=O	322.8
CCC(N)C(=O)N[CH]C=O	CCC(N)C(=O)N[CH-]C=O	183.2
COC[N]S(=O)(=O)CC(=O)OC	COC[N-]S(=O)(=O)CC(=O)OC	339.9
COCNS(=O)(=O)[CH]C(=O)OC	COCNS(=O)(=O)[CH-]C(=O)OC	294.3